Tautomeric equilibria (calculated, gas phase, 298.15 K, ±1.3 kJ/mol)

| tautomer A | tautomer B | ΔH (A to B) (kJ/mol) | ΔG (A to B) (kJ/mol) | B at equilibrium (%) |
| --- | --- | --- | --- | --- |
| NC(=O)CC(=O)S | NC(O)=CC(=O)S | 21 | 24 | <1 |
| NC(=O)CC(=O)S | NC(O)=CC(O)=S | 48 | 52 | <1 |
| NC(=O)CC(=O)S | NC(=O)C=C(O)S | 19 | 18 | <1 |
| NC(=O)CC(=O)S | N=C(O)CC(=O)S | 56 | 56 | <1 |
| NC(=O)COC(F)(F)F | N=C(O)COC(F)(F)F | 51 | 53 | <1 |
| NC(=O)COC(F)(F)F | NC(O)=COC(F)(F)F | 99 | 100 | <1 |
| NC(=O)CS | N=C(O)CS | 49 | 51 | <1 |
| NC(=O)CS | NC(O)=CS | 74 | 77 | <1 |
| NC(=O)CS | NC(O)C=S | 117 | 118 | <1 |
| NCC(=O)Br | NC=C(O)Br | 73 | 74 | <1 |
| NCC(=O)Br | N=CC(O)Br | 48 | 52 | <1 |
| NCC(=O)C1CC1 | NC=C(O)C1CC1 | 43 | 45 | <1 |
| NCC(=O)C1CC1 | N=CC(O)C1CC1 | 43 | 48 | <1 |
| NCC(=O)C1CC1 | NCC(O)=C1CC1 | 97 | 100 | <1 |
| NCC(=O)CBr | NCC(O)=CBr | 30 | 34 | <1 |
| NCC(=O)CBr | N=CC(O)CBr | 18 | 23 | <1 |
| NCC(=O)CBr | NC=C(O)CBr | 14 | 17 | <1 |
| NCC(=O)CC1CC1 | N=CC(O)CC1CC1 | 30 | 34 | <1 |
| NCC(=O)CC1CC1 | NCC(O)=CC1CC1 | 31 | 34 | <1 |
| NCC(=O)CC1CC1 | NC=C(O)CC1CC1 | 25 | 28 | <1 |
| NCC(=O)CCl | NCC(O)=CCl | 25 | 29 | <1 |
| NCC(=O)CCl | N=CC(O)CCl | 15 | 21 | <1 |
| NCC(=O)CCl | NC=C(O)CCl | 14 | 18 | <1 |
| NCC(=O)CF | NCC(O)=CF | 39 | 43 | <1 |
| NCC(=O)CF | NC=C(O)CF | 20 | 23 | <1 |
| NCC(=O)CF | N=CC(O)CF | 21 | 26 | <1 |
| NCCC(=O)CCl | NCCC(O)=CCl | 29 | 33 | <1 |
| NCCC(=O)CCl | NCC=C(O)CCl | 25 | 29 | <1 |
| NCCC(=O)CF | NCC=C(O)CF | 23 | 27 | <1 |
| NCCC(=O)CF | NCCC(O)=CF | 37 | 41 | <1 |
| NCCC(=O)S | NCCC(O)=S | 18 | 22 | <1 |
| NCCC(=O)S | NCC=C(O)S | 58 | 60 | <1 |